Computed proton affinities (isolated molecules, 298.15 K, ±0.5 kcal/mol)

CP(C)(=O)C=CCC=O:

ion formed: atom; proton affinity (kcal/mol)
CP(C)(=[OH+])C=CCC=O: O; 226.6

CC(=O)Nc1ccc(C(C)C)nn1:

CC(=O)Nc1ccc(C(C)C)[nH+]n1: N; 229.3

N#Cc1cc2cccc(CO)c2[nH]1:

[NH+]#Cc1cc2cccc(CO)c2[nH]1: N; 198.7
N#Cc1cc2cccc(C[OH2+])c2[nH]1: O; 182.9

CS(=O)[SiH2]OCS(C)(=O)=O:

CS(=[OH+])[SiH2]OCS(C)(=O)=O: O; 225.6

NC(=O)C(CCCO)N=O:

NC(=[OH+])C(CCCO)N=O: O; 219.0

CC(=O)c1cnc(CN)nc1:

CC(=O)c1cnc(CN)[nH+]c1: N; 224.3
CC(=O)c1cnc(C[NH3+])nc1: N; 222.5
CC(=[OH+])c1cnc(CN)nc1: O; 197.0

O=Cc1ccc2c(S)c[nH]c2c1:

[OH+]=Cc1ccc2c(S)c[nH]c2c1: O; 210.4
O=Cc1ccc2c([SH2+])c[nH]c2c1: S; 188.3

CC#CCC(C(=O)O)N(C)C:

CC#CCC(C(=O)O)[NH+](C)C: N; 230.5